Bonds broken and formed, computed (gas phase, 298.15 K, bond dissociation enthalpies in kcal/mol, ±0.5 kcal/mol):

CSC1CCCC1NC(C)=O + hydrogen ([H][H]) -> methylthiocyclopentane (CSC1CCCC1) + acetamide (CC(N)=O)
Broken: C-N in CSC1CCCC1NC(C)=O 94.9, H-H in hydrogen ([H][H]) 104.1
Formed: C-H in methylthiocyclopentane (CSC1CCCC1) 96.1, N-H in acetamide (CC(N)=O) 111.6
ΔH = 199.0 - 207.7 = -8.7 kcal/mol